## Electron affinities of radicals (computed, isolated molecules, 298.15 K, from a machine-learned potential, ±0.6 kcal/mol)

{"radical": "OC(C1CCCCC1)C1CC[N]1", "anion": "OC(C1CCCCC1)C1CC[N-]1", "electron_affinity_kcal_per_mol": 29.5}
{"radical": "COC(=O)[CH]Nc1cccc(C)c1", "anion": "COC(=O)[CH-]Nc1cccc(C)c1", "electron_affinity_kcal_per_mol": 30.3}
{"radical": "C=CC1[C](N)C(=O)NC1=O", "anion": "C=CC1C(=O)NC(=O)[C-]1N", "electron_affinity_kcal_per_mol": 36.0}
{"radical": "C=CC1C(=O)NC(=O)C1[NH]", "anion": "C=CC1C(=O)NC(=O)C1[NH-]", "electron_affinity_kcal_per_mol": 39.0}
{"radical": "COC(=O)C[N]c1cccc(C)c1", "anion": "COC(=O)C[N-]c1cccc(C)c1", "electron_affinity_kcal_per_mol": 43.9}
{"radical": "C=C[CH]C(=O)c1cccc(OC(C)=O)c1", "anion": "C=C[CH-]C(=O)c1cccc(OC(C)=O)c1", "electron_affinity_kcal_per_mol": 49.7}
{"radical": "C=C[C]1C(=O)NC(=O)C1N", "anion": "C=C[C-]1C(=O)NC(=O)C1N", "electron_affinity_kcal_per_mol": 52.1}
{"radical": "[O]C(C1CCCCC1)C1CCN1", "anion": "[O-]C(C1CCCCC1)C1CCN1", "electron_affinity_kcal_per_mol": 54.3}
{"radical": "[CH2]C(=O)Oc1cccc(C(=O)CC=C)c1", "anion": "C=CCC(=O)c1cccc(OC([CH2-])=O)c1", "electron_affinity_kcal_per_mol": 56.8}
{"radical": "CSCOC(=O)[N]CC(C)C", "anion": "CSCOC(=O)[N-]CC(C)C", "electron_affinity_kcal_per_mol": 67.4}
{"radical": "O=[N+]([O-])c1cccc2c1[N]C(F)=C2", "anion": "O=[N+]([O-])c1cccc2cc(F)[n-]c12", "electron_affinity_kcal_per_mol": 76.9}
{"radical": "COc1csc2ccc(S([NH])(=O)=O)nc12", "anion": "COc1csc2ccc(S([NH-])(=O)=O)nc12", "electron_affinity_kcal_per_mol": 79.5}
{"radical": "[O]C(=O)c1cccc2ccc(F)cc12", "anion": "O=C([O-])c1cccc2ccc(F)cc12", "electron_affinity_kcal_per_mol": 87.0}